# Computed bond strengths (isolated molecules, 298.15 K, ±0.02 eV)

## C#Cc1cnc(C(C)C)nc1

bond,radicals formed,bond dissociation enthalpy (eV)
C-C,[C]#C + CC(C)c1nc[c]cn1,6.115
C-H,[C]#Cc1cnc(C(C)C)nc1 + [H],5.710
C-H,C#Cc1[c]nc(C(C)C)nc1 + [H],4.636
C-H,C#Cc1cnc(C([CH2])C)nc1 + [H],4.441
C-C,C#Cc1cn[c]nc1 + C[CH]C,4.394
C-H,C#Cc1cnc([C](C)C)nc1 + [H],3.665
C-C,C#Cc1cnc([CH]C)nc1 + [CH3],3.328

## N=C=NCC1CC1

bond,radicals formed,bond dissociation enthalpy (eV)
C-H,N=C=NCC1[CH]C1 + [H],4.737
C-H,N=C=NC[C]1CC1 + [H],4.676
C-C,[CH2]N=C=N + [CH]1CC1,3.985
C-H,N=C=N[CH]C1CC1 + [H],3.909
N-H,[N]=C=NCC1CC1 + [H],3.835
C-N,[N]=C=N + [CH2]C1CC1,3.124

## C=COCC=COC(C)=O

bond,radicals formed,bond dissociation enthalpy (eV)
C-H,C=COCC=[C]OC(C)=O + [H],4.906
C-H,[CH]=COCC=COC(C)=O + [H],4.904
C-H,C=COC[C]=COC(C)=O + [H],4.895
C-H,C=[C]OCC=COC(C)=O + [H],4.763
C-C,[CH2]OC=C + [CH]=COC(C)=O,4.402
C-O,[CH]=C + CC(=O)OC=CC[O],4.394
C-O,[CH]=CCOC=C + CC([O])=O,4.363
C-H,[CH2]C(=O)OC=CCOC=C + [H],4.262
C-C,C=COCC=CO[C]=O + [CH3],4.120
C-H,C=CO[CH]C=COC(C)=O + [H],3.593
C-O,C=COCC=C[O] + C[C]=O,3.205
C-O,C=C[O] + [CH2]C=COC(C)=O,2.138